Conformers (computed, isolated molecules, atoms numbered as in the SMILES, hydrogens last, machine-learned potential, ±0.004 eV)

CC(C)(C)[C@H]1CCC[C@H](c2ccccc2)N1

conformer	shape	energy above the lowest (eV)
1	C1-C2-C5-C6 175°; C8-C9-C10-C11 -136°; C2 on C5 equatorial; C10 on C9 axial	0.000
2	C1-C2-C5-C6 62°; C8-C9-C10-C11 -168°; C2 on C5 equatorial; C10 on C9 axial	0.002
3	C1-C2-C5-C6 -70°; C8-C9-C10-C11 -69°	0.128
4	C1-C2-C5-C6 -56°; C8-C9-C10-C11 -84°	0.161

C#CCCOC(=S)CNC(C)=O

conformer	shape	energy above the lowest (eV)
1	C2-C3-C4-O5 -179°; C3-C4-O5-C6 179°; C4-O5-C6-S7 1°; O5-C6-C8-N9 174°; C6-C8-N9-C10 -89°	0.000
2	C2-C3-C4-O5 -176°; C3-C4-O5-C6 -85°; C4-O5-C6-S7 0°; O5-C6-C8-N9 -180°; C6-C8-N9-C10 -176°	0.002
3	C2-C3-C4-O5 -179°; C3-C4-O5-C6 -180°; C4-O5-C6-S7 0°; O5-C6-C8-N9 -173°; C6-C8-N9-C10 96°	0.003
4	C2-C3-C4-O5 -66°; C3-C4-O5-C6 177°; C4-O5-C6-S7 0°; O5-C6-C8-N9 -175°; C6-C8-N9-C10 91°	0.013
5	C2-C3-C4-O5 66°; C3-C4-O5-C6 -178°; C4-O5-C6-S7 -1°; O5-C6-C8-N9 -177°; C6-C8-N9-C10 98°	0.018

c1nnoc1OCc1nnsn1

conformer	shape	energy above the lowest (eV)
1	O4-C5-O6-C7 7°; C5-O6-C7-C8 72°; O6-C7-C8-N9 -179°	0.000
2	O4-C5-O6-C7 180°; C5-O6-C7-C8 71°; O6-C7-C8-N9 -118°	0.005
3	O4-C5-O6-C7 180°; C5-O6-C7-C8 -180°; O6-C7-C8-N9 -87°	0.044
4	O4-C5-O6-C7 -21°; C5-O6-C7-C8 -84°; O6-C7-C8-N9 88°	0.067

CC#CC[SiH2]C(C)(C)C

conformer	shape	energy above the lowest (eV)
1	C3-C4-Si5-C6 66°; C4-Si5-C6-C7 173°	0.000
2	C3-C4-Si5-C6 -180°; C4-Si5-C6-C7 -60°	0.015

c1nc2c([nH]1)[C@H]1CCC[C@H]1CC2

conformer	shape	energy above the lowest (eV)
1	differs in other angles	0.000
2	differs in other angles	0.012
3	differs in other angles	0.016

CC(=O)O[C@H]1CCN(Cc2ccccc2)C1

conformer	shape	energy above the lowest (eV)
1	C1-C2-O4-C5 180°; C2-O4-C5-C6 175°; C7-N8-C9-C10 -66°; N8-C9-C10-C11 128°	0.000
2	C1-C2-O4-C5 -179°; C2-O4-C5-C6 169°; C7-N8-C9-C10 66°; N8-C9-C10-C11 -128°	0.003
3	C1-C2-O4-C5 179°; C2-O4-C5-C6 168°; C7-N8-C9-C10 176°; N8-C9-C10-C11 -48°	0.004
4	C1-C2-O4-C5 179°; C2-O4-C5-C6 169°; C7-N8-C9-C10 175°; N8-C9-C10-C11 -57°	0.006
5	C1-C2-O4-C5 180°; C2-O4-C5-C6 76°; C7-N8-C9-C10 -175°; N8-C9-C10-C11 -128°	0.012